Distorted molecules: calculated positions (Å) and forces (kcal/mol/Å, ±0.2); atoms in the order of the SMILES, hydrogens last

**CCBC(N)=O**

Energy above the relaxed shape: 115.7 kcal/mol

atom x y z Fx Fy Fz
C1 1.010 -1.746 -1.089 16.7 1.6 34.7
C2 0.721 -0.866 0.216 22.9 90.1 -188.9
B3 -0.153 0.464 -0.498 11.8 -101.9 186.9
C4 -1.132 0.947 0.585 85.7 155.8 96.6
N5 -1.276 1.946 1.729 515.6 -138.2 -151.0
O6 -2.088 0.423 0.221 -137.6 -92.4 -56.5
H7 1.404 -1.157 -1.932 15.5 3.8 18.2
H8 -0.012 -1.785 -1.467 1.8 -49.1 -2.0
H9 1.749 -2.634 -0.867 -49.8 28.0 -19.1
H10 0.150 -1.214 0.943 -38.0 -41.9 79.9
H11 1.524 -0.152 0.323 19.5 -6.5 32.9
H12 0.060 0.943 -1.373 22.2 62.6 -126.5
H13 -0.375 2.525 1.727 -69.2 -13.6 14.7
H14 -2.055 2.082 1.857 -417.2 101.9 80.1

**C=CC/C=C/OCC**

Energy above the relaxed shape: 164.2 kcal/mol

atom x y z Fx Fy Fz
C1 -2.593 -2.438 -1.322 -33.1 -19.1 -159.6
C2 -1.774 -2.221 -0.404 150.6 -8.2 111.1
C3 -0.228 -2.140 -0.580 -138.0 178.0 -171.8
C4 -0.036 -0.529 -0.483 212.3 -209.0 290.5
C5 0.874 -0.440 0.810 -124.4 241.4 -164.9
O6 1.526 0.934 1.153 -53.6 -37.3 -29.9
C7 0.865 2.256 0.414 16.5 -128.5 37.1
C8 1.607 3.409 1.049 -17.8 -9.9 -124.5
H9 -3.498 -2.617 -0.939 -91.2 -7.8 9.9
H10 -2.458 -2.544 -2.507 2.5 5.3 70.3
H11 -2.061 -2.160 0.684 0.2 -1.9 -30.8
H12 0.344 -2.710 -0.081 91.1 -86.6 94.5
H13 0.027 -2.202 -1.713 -13.5 -19.6 37.8
H14 -0.495 -0.018 -1.098 -101.0 129.2 -123.2
H15 1.486 -1.163 0.981 79.3 -104.1 37.2
H16 1.178 2.097 -0.637 -15.8 4.9 11.3
H17 -0.316 1.978 0.618 68.9 38.7 -12.2
H18 0.952 4.088 0.536 6.9 46.9 11.3
H19 1.584 3.417 2.012 -33.1 3.6 139.7
H20 2.676 3.625 0.932 -6.9 -16.3 -33.7

**CO[C@](O)(CC(C)C)c1ccc(F)cc1**

Energy above the relaxed shape: 66.7 kcal/mol

atom x y z Fx Fy Fz
C1 3.012 0.336 -1.128 88.3 29.4 2.1
O2 2.307 -0.067 -0.029 81.0 -82.7 30.0
C3 1.083 0.365 0.187 -58.6 -26.6 -24.9
O4 1.142 1.689 0.282 -44.5 78.2 -38.5
C5 0.540 -0.318 1.446 18.6 1.0 -16.4
C6 -0.909 -0.147 1.778 3.9 21.9 41.7
C7 -1.204 -1.100 3.013 -104.2 116.8 -54.1
C8 -1.280 1.357 2.193 1.8 -54.7 -173.6
C9 0.257 -0.002 -1.057 -35.0 -10.6 12.2
C10 0.246 -1.320 -1.502 6.2 -6.6 -9.1
C11 -0.567 -1.688 -2.602 50.3 -57.9 37.5
C12 -1.314 -0.735 -3.122 -74.8 -56.0 -94.3
F13 -2.161 -1.212 -4.219 33.7 34.2 44.5
C14 -1.383 0.521 -2.692 -83.4 55.5 -70.3
C15 -0.668 0.875 -1.648 76.0 1.3 49.7
H16 2.583 0.117 -2.078 -10.0 -16.1 -15.3
H17 3.128 1.436 -1.105 1.8 -7.8 -2.2
H18 4.138 -0.100 -1.037 -65.8 18.1 -6.7
H19 1.541 2.018 1.051 19.0 4.0 39.1
H20 1.166 0.051 2.224 12.4 11.4 23.3
H21 0.823 -1.359 1.383 -4.0 -11.0 -5.1
H22 -1.445 -0.450 0.902 -18.9 -1.4 -7.8
H23 -0.643 -0.651 3.751 27.1 0.6 48.8
H24 -1.056 -2.038 2.713 20.8 -87.6 -10.4
H25 -2.355 -0.913 3.195 51.4 -15.3 3.5
H26 -0.699 1.755 2.874 59.7 39.3 87.4
H27 -2.287 1.390 2.303 -68.3 3.5 31.2
H28 -1.179 2.023 1.236 5.3 -25.8 36.3
H29 0.917 -2.048 -1.051 -4.3 2.4 -1.9
H30 -0.597 -2.717 -3.015 2.1 21.1 10.2
H31 -2.068 1.241 -3.222 20.3 -19.7 15.3
H32 -0.553 1.876 -1.406 -7.7 41.2 17.9

**CSC=C=CCCC#N**

Energy above the relaxed shape: 5.9 kcal/mol

atom x y z Fx Fy Fz
C1 -0.625 2.493 -0.911 -1.4 -57.5 17.8
S2 -2.285 1.788 -0.602 12.3 0.1 -5.4
C3 -1.920 0.081 -0.713 -0.9 -36.4 -5.0
C4 -0.740 -0.521 -0.878 -63.6 40.9 14.4
C5 0.404 -1.085 -0.960 48.0 -28.8 -49.6
C6 1.254 -1.588 0.166 7.0 2.7 -8.4
C7 0.700 -1.278 1.532 -20.0 -17.2 -3.5
C8 0.743 0.125 1.830 -0.2 27.9 3.8
N9 0.814 1.267 2.018 -0.3 -7.5 0.6
H10 -0.234 2.117 -1.851 -0.4 0.6 -1.0
H11 -0.754 3.518 -0.928 -4.7 48.0 -2.2
H12 0.020 2.199 -0.069 -3.4 4.7 -10.1
H13 -2.825 -0.591 -0.689 21.5 21.5 0.7
H14 0.809 -1.294 -2.010 -10.1 6.6 34.3
H15 2.250 -1.164 0.061 3.6 1.1 0.4
H16 1.372 -2.662 0.068 -0.5 -5.3 -0.4
H17 -0.343 -1.629 1.567 6.4 4.8 3.3
H18 1.250 -1.810 2.283 6.6 -6.2 10.3

**CC(C)C1=C[C@H](P(C)C)C1**

Energy above the relaxed shape: 229.0 kcal/mol

atom x y z Fx Fy Fz
C1 0.003 -2.578 -1.743 62.6 215.9 91.0
C2 -0.820 -1.971 -0.601 -149.1 0.9 3.3
C3 -0.683 -2.587 0.698 67.1 43.8 138.8
C4 -0.873 -0.503 -0.372 -281.0 -437.1 181.2
C5 -0.262 0.340 -0.743 395.3 459.1 -335.3
C6 -0.741 1.515 -0.058 -62.3 104.5 -27.8
P7 0.264 2.761 0.999 -3.4 -79.6 -18.4
C8 1.365 3.458 -0.379 33.9 -209.6 61.2
C9 1.413 1.271 1.734 -129.0 -69.5 -148.3
C10 -1.631 0.399 0.585 -11.3 -0.8 17.7
H11 -0.205 -1.930 -2.511 -18.2 9.3 -63.2
H12 -0.173 -3.500 -1.733 -18.5 -171.7 -18.4
H13 1.062 -2.166 -1.466 -29.5 -38.4 -9.1
H14 -2.217 -2.172 -0.643 80.4 5.3 -23.5
H15 -0.643 -3.597 0.851 -24.7 -69.1 -13.2
H16 -1.241 -2.163 1.726 20.1 -17.2 -74.2
H17 0.409 -2.471 1.062 -20.9 14.1 -11.3
H18 0.493 0.519 -1.923 -37.4 -23.9 81.6
H19 -1.430 2.374 -0.924 40.7 -61.1 57.2
H20 1.837 2.547 -0.895 -18.4 40.4 6.2
H21 0.834 4.067 -0.861 -90.6 109.8 -100.0
H22 2.015 3.869 0.239 81.6 55.4 48.1
H23 1.980 0.743 0.959 -4.3 9.1 -4.8
H24 0.889 0.495 2.259 -13.7 3.8 11.0
H25 1.982 1.780 2.243 140.6 105.8 134.1
H26 -2.696 0.480 0.415 -4.2 -0.1 1.4
H27 -1.373 0.207 1.610 -6.0 0.8 14.8

**C=C[C@H](C#CC)OC(=O)CSC**

Energy above the relaxed shape: 27.5 kcal/mol

atom x y z Fx Fy Fz
C1 1.606 -1.542 1.308 3.1 -24.7 45.7
C2 1.419 -0.846 0.205 8.5 0.0 8.9
C3 0.154 -0.945 -0.504 -59.6 5.1 -23.8
C4 0.365 -1.178 -1.952 -6.6 -10.5 -27.6
C5 0.491 -1.496 -3.131 -10.7 28.7 67.0
C6 0.709 -1.728 -4.527 13.7 -114.7 58.2
O7 -0.546 0.391 -0.382 8.7 5.0 -31.3
C8 -1.278 0.633 0.699 49.0 -100.6 59.5
O9 -1.385 -0.310 1.545 -18.1 74.2 -39.7
C10 -1.643 2.074 0.858 -49.9 -33.6 -13.9
S11 -0.459 3.023 1.746 3.3 6.0 3.3
C12 -0.621 2.209 3.339 30.2 14.3 24.2
H13 0.830 -2.217 1.806 25.7 25.8 -24.0
H14 2.567 -1.435 1.825 -10.2 -5.2 -2.0
H15 2.196 -0.184 -0.183 -8.5 -5.1 0.0
H16 -0.607 -1.689 -0.095 33.1 19.1 -7.3
H17 0.106 -2.613 -4.830 18.5 5.2 2.6
H18 0.387 -1.019 -5.099 -40.5 105.7 -72.9
H19 1.756 -1.869 -4.657 16.6 -9.5 -12.3
H20 -2.624 2.008 1.355 7.0 12.3 4.6
H21 -1.855 2.408 -0.154 9.2 14.9 1.2
H22 -1.606 2.323 3.811 5.5 -1.7 -8.9
H23 -0.317 1.156 3.256 -5.8 9.1 3.4
H24 0.139 2.772 3.977 -22.2 -19.9 -15.0